Calculated positions (Å), relaxed molecules. Atoms in the order of the SMILES, hydrogens last

CC(=O)OCOC(=S)Cc1ccc(F)cc1

atom x y z
C1 -1.422 2.321 -1.123
C2 -2.081 1.061 -0.660
O3 -2.493 0.175 -1.357
O4 -2.138 1.027 0.702
C5 -2.602 -0.183 1.252
O6 -1.590 -1.166 1.144
C7 -0.539 -1.107 1.983
S8 -0.433 -0.219 3.338
C9 0.573 -1.948 1.415
C10 1.248 -1.148 0.322
C11 0.699 -1.088 -0.958
C12 1.277 -0.295 -1.944
C13 2.409 0.433 -1.624
F14 2.973 1.203 -2.570
C15 2.980 0.399 -0.365
C16 2.386 -0.396 0.608
H17 -0.358 2.254 -0.895
H18 -1.559 2.431 -2.191
H19 -1.826 3.176 -0.587
H20 -3.441 -0.573 0.688
H21 -2.829 0.023 2.292
H22 1.278 -2.188 2.205
H23 0.149 -2.865 1.008
H24 -0.197 -1.647 -1.187
H25 0.861 -0.238 -2.939
H26 3.864 0.983 -0.160
H27 2.807 -0.425 1.604

CC(C)(C)CC[C@@H](Br)C1CCC1

atom x y z
C1 -1.407 2.109 -1.993
C2 -1.803 0.668 -1.677
C3 -2.466 0.058 -2.912
C4 -2.803 0.652 -0.523
C5 -0.565 -0.177 -1.346
C6 0.208 0.238 -0.103
C7 1.411 -0.638 0.192
Br8 2.782 -0.412 -1.202
C9 2.040 -0.349 1.528
C10 1.211 -0.724 2.783
C11 2.527 -1.166 3.457
C12 3.160 -1.270 2.052
H13 -0.674 2.140 -2.801
H14 -0.976 2.610 -1.126
H15 -2.281 2.681 -2.306
H16 -3.353 0.626 -3.195
H17 -2.769 -0.973 -2.720
H18 -1.779 0.056 -3.760
H19 -3.717 1.178 -0.807
H20 -2.404 1.142 0.365
H21 -3.074 -0.371 -0.256
H22 0.108 -0.152 -2.207
H23 -0.880 -1.219 -1.227
H24 -0.439 0.172 0.777
H25 0.545 1.274 -0.175
H26 1.147 -1.695 0.123
H27 2.350 0.698 1.572
H28 0.569 -1.581 2.574
H29 0.620 0.056 3.258
H30 2.503 -2.063 4.069
H31 2.970 -0.355 4.031
H32 3.050 -2.274 1.638
H33 4.188 -0.943 1.919

C/C=N\CCOC

atom x y z
C1 -2.159 -0.809 -0.262
C2 -1.439 -0.282 -1.468
N3 -0.208 -0.337 -1.780
C4 0.740 -0.983 -0.889
C5 1.417 0.047 -0.015
O6 0.478 0.536 0.918
C7 1.020 1.571 1.703
H8 -2.954 -1.486 -0.578
H9 -2.634 0.028 0.251
H10 -1.513 -1.310 0.447
H11 -2.074 0.239 -2.184
H12 1.503 -1.454 -1.509
H13 0.302 -1.756 -0.254
H14 1.794 0.868 -0.636
H15 2.266 -0.408 0.511
H16 1.333 2.414 1.081
H17 0.245 1.900 2.389
H18 1.883 1.222 2.279

NC[C@@H](C=O)[C@H]1CO1

atom x y z
N1 0.621 -0.082 -1.990
C2 0.476 0.927 -0.943
C3 -0.413 0.403 0.178
C4 -1.821 0.120 -0.295
O5 -2.235 0.401 -1.396
C6 0.153 -0.829 0.838
C7 0.917 -0.727 2.077
O8 -0.442 -1.176 2.094
H9 -0.229 -0.112 -2.539
H10 1.370 0.173 -2.617
H11 0.061 1.873 -1.304
H12 1.463 1.135 -0.529
H13 -0.513 1.165 0.959
H14 -2.475 -0.368 0.446
H15 0.343 -1.670 0.182
H16 1.078 0.251 2.515
H17 1.648 -1.485 2.321

CSC[C@@H](O)[C@@H](O)CCO

atom x y z
C1 0.610 3.257 1.617
S2 0.360 1.770 2.605
C3 -0.254 0.646 1.333
C4 0.808 0.266 0.307
O5 2.004 -0.155 0.942
C6 0.389 -0.910 -0.569
O7 0.236 -2.072 0.238
C8 -0.895 -0.688 -1.340
C9 -1.233 -1.856 -2.256
O10 -1.695 -2.989 -1.550
H11 0.930 4.038 2.303
H12 1.380 3.114 0.863
H13 -0.323 3.559 1.147
H14 -1.118 1.099 0.848
H15 -0.584 -0.246 1.865
H16 1.011 1.122 -0.347
H17 2.108 0.392 1.733
H18 1.206 -1.076 -1.281
H19 1.038 -2.138 0.767
H20 -0.779 0.218 -1.942
H21 -1.728 -0.534 -0.653
H22 -0.357 -2.106 -2.867
H23 -2.037 -1.573 -2.935
H24 -1.075 -3.137 -0.829

CC(=O)OCC(=O)SCC1CC1

atom x y z
C1 -1.777 2.792 1.897
C2 -0.413 2.180 1.850
O3 -0.004 1.300 2.557
O4 0.330 2.738 0.858
C5 1.604 2.143 0.662
C6 1.535 0.876 -0.173
O7 2.488 0.144 -0.272
S8 -0.005 0.626 -1.006
C9 0.391 -0.954 -1.799
C10 0.268 -2.123 -0.868
C11 -0.124 -3.455 -1.443
C12 -1.091 -2.685 -0.584
H13 -1.710 3.875 1.834
H14 -2.338 2.440 1.033
H15 -2.278 2.486 2.808
H16 2.201 2.873 0.120
H17 2.076 1.895 1.609
H18 1.397 -0.866 -2.207
H19 -0.318 -1.040 -2.623
H20 0.983 -2.132 -0.058
H21 0.333 -4.341 -1.029
H22 -0.323 -3.500 -2.503
H23 -1.934 -2.219 -1.075
H24 -1.291 -3.050 0.411